Computed bond dissociation enthalpy by substituent (isolated molecules, 298.15 K, ±0.02 eV):

{"substituent": "methylsulfonyl", "molecule": "COCC(=O)OCS(C)(=O)=O", "product": "COC[C]=O + CS(=O)(=O)C[O]", "bond_dissociation_enthalpy_ev": 4.278}
{"substituent": "vinyl", "molecule": "C=CCOC(=O)COC", "product": "C=CC[O] + COC[C]=O", "bond_dissociation_enthalpy_ev": 4.296}
{"substituent": "acetyl", "molecule": "COCC(=O)OCC(C)=O", "product": "COC[C]=O + CC(=O)C[O]", "bond_dissociation_enthalpy_ev": 4.271}
{"substituent": "amino", "molecule": "COCC(=O)OCN", "product": "COC[C]=O + NC[O]", "bond_dissociation_enthalpy_ev": 4.259}
{"substituent": "methoxycarbonyl", "molecule": "COCC(=O)OCC(=O)OC", "product": "COC[C]=O + COC(=O)C[O]", "bond_dissociation_enthalpy_ev": 4.366}
{"substituent": "ethynyl", "molecule": "C#CCOC(=O)COC", "product": "C#CC[O] + COC[C]=O", "bond_dissociation_enthalpy_ev": 4.287}
{"substituent": "nitro", "molecule": "COCC(=O)OC[N+](=O)[O-]", "product": "COC[C]=O + [O]C[N+](=O)[O-]", "bond_dissociation_enthalpy_ev": 4.256}
{"substituent": "acetoxy", "molecule": "COCC(=O)OCOC(C)=O", "product": "COC[C]=O + CC(=O)OC[O]", "bond_dissociation_enthalpy_ev": 4.137}
{"substituent": "aminomethyl", "molecule": "COCC(=O)OCCN", "product": "COC[C]=O + NCC[O]", "bond_dissociation_enthalpy_ev": 4.282}
{"substituent": "methyl", "molecule": "CCOC(=O)COC", "product": "CC[O] + COC[C]=O", "bond_dissociation_enthalpy_ev": 4.301}
{"substituent": "methoxy", "molecule": "COCOC(=O)COC", "product": "COC[O] + COC[C]=O", "bond_dissociation_enthalpy_ev": 4.128}
{"substituent": "H", "molecule": "COCC(=O)OC", "product": "COC[C]=O + C[O]", "bond_dissociation_enthalpy_ev": 4.302}
{"substituent": "bromo", "molecule": "COCC(=O)OCBr", "product": "COC[C]=O + [O]CBr", "bond_dissociation_enthalpy_ev": 4.105}
{"substituent": "carbamoyl", "molecule": "COCC(=O)OCC(N)=O", "product": "COC[C]=O + NC(=O)C[O]", "bond_dissociation_enthalpy_ev": 4.201}
{"substituent": "dimethylamino", "molecule": "COCC(=O)OCN(C)C", "product": "COC[C]=O + CN(C)C[O]", "bond_dissociation_enthalpy_ev": 4.275}
{"substituent": "tert-butyl", "molecule": "COCC(=O)OCC(C)(C)C", "product": "COC[C]=O + CC(C)(C)C[O]", "bond_dissociation_enthalpy_ev": 4.271}
{"substituent": "carboxy", "molecule": "COCC(=O)OCC(=O)O", "product": "COC[C]=O + [O]CC(=O)O", "bond_dissociation_enthalpy_ev": 4.347}
{"substituent": "cyano", "molecule": "COCC(=O)OCC#N", "product": "COC[C]=O + N#CC[O]", "bond_dissociation_enthalpy_ev": 4.298}
{"substituent": "fluoro", "molecule": "COCC(=O)OCF", "product": "COC[C]=O + [O]CF", "bond_dissociation_enthalpy_ev": 4.060}
{"substituent": "trifluoromethyl", "molecule": "COCC(=O)OCC(F)(F)F", "product": "COC[C]=O + [O]CC(F)(F)F", "bond_dissociation_enthalpy_ev": 4.279}

{"substituent": "hydroxymethyl", "molecule": "NC(=O)CC(=O)C(O)CO", "product": "NC(=O)C[C]=O + O[CH]CO", "bond_dissociation_enthalpy_ev": 3.588}
{"substituent": "formyl", "molecule": "NC(=O)CC(=O)C(O)C=O", "product": "NC(=O)C[C]=O + O=C[CH]O", "bond_dissociation_enthalpy_ev": 2.812}
{"substituent": "mercapto", "molecule": "NC(=O)CC(=O)C(O)S", "product": "NC(=O)C[C]=O + O[CH]S", "bond_dissociation_enthalpy_ev": 3.387}
{"substituent": "methoxy", "molecule": "COC(O)C(=O)CC(N)=O", "product": "CO[CH]O + NC(=O)C[C]=O", "bond_dissociation_enthalpy_ev": 3.560}
{"substituent": "4-pyridyl", "molecule": "NC(=O)CC(=O)C(O)c1ccncc1", "product": "NC(=O)C[C]=O + O[CH]c1ccncc1", "bond_dissociation_enthalpy_ev": 3.066}
{"substituent": "H", "molecule": "NC(=O)CC(=O)CO", "product": "NC(=O)C[C]=O + [CH2]O", "bond_dissociation_enthalpy_ev": 3.623}

{"substituent": "fluoro", "molecule": "CC(=O)OCNS(=O)(=O)c1cccc(F)c1", "product": "CC(=O)OCNS(=O)(=O)c1cc[c]c(F)c1 + [H]", "bond_dissociation_enthalpy_ev": 5.014}
{"substituent": "isopropyl", "molecule": "CC(=O)OCNS(=O)(=O)c1cccc(C(C)C)c1", "product": "CC(=O)OCNS(=O)(=O)c1cc[c]c(C(C)C)c1 + [H]", "bond_dissociation_enthalpy_ev": 4.895}
{"substituent": "nitro", "molecule": "CC(=O)OCNS(=O)(=O)c1cccc([N+](=O)[O-])c1", "product": "CC(=O)OCNS(=O)(=O)c1cc[c]c([N+](=O)[O-])c1 + [H]", "bond_dissociation_enthalpy_ev": 5.028}
{"substituent": "formyl", "molecule": "CC(=O)OCNS(=O)(=O)c1cccc(C=O)c1", "product": "CC(=O)OCNS(=O)(=O)c1cc[c]c(C=O)c1 + [H]", "bond_dissociation_enthalpy_ev": 4.933}
{"substituent": "methyl", "molecule": "CC(=O)OCNS(=O)(=O)c1cccc(C)c1", "product": "CC(=O)OCNS(=O)(=O)c1cc[c]c(C)c1 + [H]", "bond_dissociation_enthalpy_ev": 4.896}
{"substituent": "vinyl", "molecule": "C=Cc1cccc(S(=O)(=O)NCOC(C)=O)c1", "product": "C=Cc1[c]ccc(S(=O)(=O)NCOC(C)=O)c1 + [H]", "bond_dissociation_enthalpy_ev": 4.877}
{"substituent": "bromo", "molecule": "CC(=O)OCNS(=O)(=O)c1cccc(Br)c1", "product": "CC(=O)OCNS(=O)(=O)c1cc[c]c(Br)c1 + [H]", "bond_dissociation_enthalpy_ev": 4.961}
{"substituent": "carbamoyl", "molecule": "CC(=O)OCNS(=O)(=O)c1cccc(C(N)=O)c1", "product": "CC(=O)OCNS(=O)(=O)c1cc[c]c(C(N)=O)c1 + [H]", "bond_dissociation_enthalpy_ev": 4.982}
{"substituent": "H", "molecule": "CC(=O)OCNS(=O)(=O)c1ccccc1", "product": "CC(=O)OCNS(=O)(=O)c1cc[c]cc1 + [H]", "bond_dissociation_enthalpy_ev": 4.904}
{"substituent": "ethynyl", "molecule": "C#Cc1cccc(S(=O)(=O)NCOC(C)=O)c1", "product": "C#Cc1[c]ccc(S(=O)(=O)NCOC(C)=O)c1 + [H]", "bond_dissociation_enthalpy_ev": 4.959}
{"substituent": "methoxy", "molecule": "COc1cccc(S(=O)(=O)NCOC(C)=O)c1", "product": "COc1[c]ccc(S(=O)(=O)NCOC(C)=O)c1 + [H]", "bond_dissociation_enthalpy_ev": 4.858}
{"substituent": "amino", "molecule": "CC(=O)OCNS(=O)(=O)c1cccc(N)c1", "product": "CC(=O)OCNS(=O)(=O)c1cc[c]c(N)c1 + [H]", "bond_dissociation_enthalpy_ev": 4.908}
{"substituent": "aminomethyl", "molecule": "CC(=O)OCNS(=O)(=O)c1cccc(CN)c1", "product": "CC(=O)OCNS(=O)(=O)c1cc[c]c(CN)c1 + [H]", "bond_dissociation_enthalpy_ev": 4.892}
{"substituent": "mercapto", "molecule": "CC(=O)OCNS(=O)(=O)c1cccc(S)c1", "product": "CC(=O)OCNS(=O)(=O)c1cc[c]c(S)c1 + [H]", "bond_dissociation_enthalpy_ev": 4.931}
{"substituent": "cyano", "molecule": "CC(=O)OCNS(=O)(=O)c1cccc(C#N)c1", "product": "CC(=O)OCNS(=O)(=O)c1cc[c]c(C#N)c1 + [H]", "bond_dissociation_enthalpy_ev": 4.984}
{"substituent": "dimethylamino", "molecule": "CC(=O)OCNS(=O)(=O)c1cccc(N(C)C)c1", "product": "CC(=O)OCNS(=O)(=O)c1cc[c]c(N(C)C)c1 + [H]", "bond_dissociation_enthalpy_ev": 4.837}
{"substituent": "methylthio", "molecule": "CSc1cccc(S(=O)(=O)NCOC(C)=O)c1", "product": "CSc1[c]ccc(S(=O)(=O)NCOC(C)=O)c1 + [H]", "bond_dissociation_enthalpy_ev": 4.927}
{"substituent": "ethyl", "molecule": "CCc1cccc(S(=O)(=O)NCOC(C)=O)c1", "product": "CCc1[c]ccc(S(=O)(=O)NCOC(C)=O)c1 + [H]", "bond_dissociation_enthalpy_ev": 4.896}
{"substituent": "hydroxy", "molecule": "CC(=O)OCNS(=O)(=O)c1cccc(O)c1", "product": "CC(=O)OCNS(=O)(=O)c1cc[c]c(O)c1 + [H]", "bond_dissociation_enthalpy_ev": 4.997}
{"substituent": "chloro", "molecule": "CC(=O)OCNS(=O)(=O)c1cccc(Cl)c1", "product": "CC(=O)OCNS(=O)(=O)c1cc[c]c(Cl)c1 + [H]", "bond_dissociation_enthalpy_ev": 4.980}